Isomers of C9H18BNO4S (computed, isolated molecules, 298.15 K, ±1.1 kJ/mol)

isomer,ΔH relative to the lowest isomer listed (kJ/mol)
CC(=O)N[C@@H]1O[C@@](C)(B(O)O)CCCCS1,24
CC(=O)N[C@@H]1O[C@](C)(B(O)O)CCCCS1,0